Conformers of OCC[C@H]1NC[C@H]2C[C@H]3CCCC[C@@]23N1 (calculated, gas phase, atoms numbered as in the SMILES, hydrogens last, machine-learned potential, ±0.4 kJ/mol):

conformer	shape	energy above the lowest (kJ/mol)
1	H16-O1-C2-C3 -45°; O1-C2-C3-C4 64°; C2-C3-C4-N5 -61°; hydrogen bond O1-H···N5 1.96 Å	0.00
2	H16-O1-C2-C3 46°; O1-C2-C3-C4 -68°; C2-C3-C4-N5 64°; hydrogen bond O1-H···N5 1.99 Å	3.40
3	H16-O1-C2-C3 67°; O1-C2-C3-C4 -44°; C2-C3-C4-N5 -166°; hydrogen bond O1-H···N15 2.30 Å	4.79
4	H16-O1-C2-C3 -63°; O1-C2-C3-C4 -69°; C2-C3-C4-N5 69°; hydrogen bond N5-H···O1 2.14 Å	7.82
5	H16-O1-C2-C3 -179°; O1-C2-C3-C4 -66°; C2-C3-C4-N5 78°; hydrogen bond N5-H···O1 2.13 Å	8.14